**Geometry and vibrations of Cc1ccc(-c2ccc[nH]2)cc1, C11H11N, computed (gas phase, Å, at the energy minimum)**

Vibrational wavenumbers, cm⁻¹: 22, 56, 75, 125, 197, 314, 321, 353, 412, 436, 492, 521, 610, 625, 648, 678, 721, 725, 802, 810, 836, 849, 878, 895, 935, 959, 983, 1008, 1037, 1050, 1064, 1066, 1128, 1133, 1148, 1205, 1245, 1272, 1314, 1325, 1340, 1418, 1425, 1448, 1473, 1495, 1496, 1504, 1550, 1609, 1626, 1668, 3037, 3104, 3126, 3165, 3171, 3182, 3194, 3247, 3259, 3277, 3683
Zero-point energy: 119.8 kcal/mol
Entropy at 298.15 K (vibrations below 60 cm^-1 counted as 60): 422.1 J/(mol K)
Rotational constants (GHz): 3.466, 0.482, 0.429

23
Cc1ccc(-c2ccc[nH]2)cc1 C11H11N
H -3.9089 2.0969 2.3146
H -0.9573 1.1850 -1.5531
H 3.6003 -1.8356 -2.0825
H 2.8099 -1.0267 -3.4368
H 0.7923 -1.0801 1.6320
H -3.2967 -0.2462 3.5285
N -1.7609 -0.3325 2.0508
H 3.8703 -0.1198 -2.3666
C -2.8337 0.2328 2.6852
C 3.1206 -0.9116 -2.3997
C 1.9503 -0.5781 -1.5187
H 0.9515 0.6183 -2.9927
C -0.2319 0.0968 0.1481
C -3.1267 1.4106 2.0425
C 0.9192 0.2434 -1.9775
C -2.2014 1.5504 0.9757
H -2.1293 2.3753 0.2884
C -1.3641 0.4536 0.9977
C 0.8023 -0.7201 0.6110
C 1.8698 -1.0565 -0.2134
H -1.3765 -1.2337 2.2620
C -0.1558 0.5714 -1.1652
H 2.6567 -1.6935 0.1697